Computed conformers (gas phase, atoms numbered as in the SMILES, hydrogens last, from a machine-learned potential, ±0.1 kcal/mol)

C[S@](=O)c1ccc(-c2ccccc2)s1:

conformer	shape	ΔE (kcal/mol)
1	C1-S2-C4-C5 -108°; C6-C7-C8-C9 -150°	0.00
2	C1-S2-C4-C5 110°; C6-C7-C8-C9 -29°	0.03
3	C1-S2-C4-C5 115°; C6-C7-C8-C9 27°	0.08

C[S@](=O)c1ccc(C2CC2)s1:

conformer	shape	ΔE (kcal/mol)
1	C1-S2-C4-C5 -112°; C6-C7-C8-C9 -28°	0.00
2	C1-S2-C4-C5 113°; C6-C7-C8-C9 -142°	0.01
3	C1-S2-C4-C5 111°; C6-C7-C8-C9 -30°	0.05
4	C1-S2-C4-C5 115°; C6-C7-C8-C9 41°	0.07

C[S@](=O)c1ccc([C@H]2CO2)s1:

conformer	shape	ΔE (kcal/mol)
1	C1-S2-C4-C5 113°; C6-C7-C8-C9 129°	0.00
2	C1-S2-C4-C5 -111°; C6-C7-C8-C9 -60°	0.54
3	C1-S2-C4-C5 113°; C6-C7-C8-C9 -60°	0.82
4	C1-S2-C4-C5 -112°; C6-C7-C8-C9 23°	1.60

C[S@](=O)c1ccc([C@@H]2CO2)s1:

conformer	shape	ΔE (kcal/mol)
1	C1-S2-C4-C5 -102°; C6-C7-C8-C9 -131°	0.00
2	C1-S2-C4-C5 -102°; C6-C7-C8-C9 61°	0.59
3	C1-S2-C4-C5 112°; C6-C7-C8-C9 59°	0.76

C[S@](=O)c1ccc(O)s1:

conformer	shape	ΔE (kcal/mol)
1	C1-S2-C4-C5 115°; C6-C7-O8-H15 0°	0.00
2	C1-S2-C4-C5 113°; C6-C7-O8-H15 152°	0.55

CSc1ccc(-c2ccc(C)cc2)s1:

conformer	shape	ΔE (kcal/mol)
1	C1-S2-C3-C4 -98°; C5-C6-C7-C8 25°	0.00
2	C1-S2-C3-C4 -98°; C5-C6-C7-C8 -154°	0.01
3	C1-S2-C3-C4 -103°; C5-C6-C7-C8 -29°	0.01
4	C1-S2-C3-C4 -105°; C5-C6-C7-C8 -27°	0.02
5	C1-S2-C3-C4 -106°; C5-C6-C7-C8 -155°	0.02